Calculated geometry and vibrations of C[Si](C)(C)C/C(=N/O)c1ccc(N)cc1, C11H18N2OSi (gas phase, Å, at the energy minimum)

Harmonic vibrations (cm^-1): 24, 39, 50, 67, 112, 140, 152, 158, 166, 174, 191, 214, 216, 224, 251, 289, 300, 325, 367, 398, 400, 413, 450, 510, 574, 606, 627, 646, 661, 673, 677, 692, 704, 717, 727, 749, 786, 820, 829, 840, 852, 865, 875, 881, 957, 965, 977, 1032, 1077, 1098, 1146, 1156, 1190, 1203, 1288, 1289, 1296, 1304, 1312, 1332, 1358, 1382, 1444, 1455, 1457, 1459, 1466, 1468, 1471, 1476, 1557, 1626, 1655, 1673, 1682, 3024, 3026, 3027, 3034, 3092, 3103, 3109, 3110, 3111, 3113, 3115, 3172, 3174, 3192, 3216, 3571, 3675, 3845
Zero-point energy: 170.7 kcal/mol
Entropy at 298.15 K (vibrations below 60 cm^-1 counted as 60): 563.1 J/(mol K)
Rotational constants (GHz): 0.758, 0.363, 0.294

33
C[Si](C)(C)C/C(=N/O)c1ccc(N)cc1
H 1.8875 -3.1137 -3.8095
C 0.3438 2.9366 2.6606
Si 0.2350 1.3131 1.7413
C 1.7509 1.1037 0.6711
H 1.8192 -1.6814 -4.6532
H 0.0688 -1.0624 2.4157
H 0.9242 -3.3885 -1.6162
C 0.0952 -0.1074 2.9428
H 1.8165 1.8926 -0.0802
C -1.7126 0.0213 0.1354
H -2.1603 1.7214 1.3132
C 0.9338 -1.6154 -2.8283
H -0.5165 3.0787 3.3161
H 0.9439 -0.1252 3.6281
C -0.8465 -0.5757 -0.9076
H -0.8003 1.2030 -2.1128
H 0.3797 3.7798 1.9691
H 2.6538 1.1523 1.2831
N -2.7412 -0.5324 0.6684
N 1.8605 -2.1103 -3.7443
C 0.4331 -0.3186 -2.9513
C 0.5370 -2.3843 -1.7314
H 1.2434 2.9751 3.2767
C -0.4341 0.1919 -1.9976
C -1.3392 1.3609 0.6908
H -0.8179 -0.0322 3.5347
H 1.7473 0.1470 0.1478
O -3.0121 -1.8073 0.1274
H -0.6527 -2.4906 0.0388
C -0.3478 -1.8756 -0.7943
H 0.7328 0.2937 -3.7920
H -1.1954 2.0822 -0.1178
H -3.8300 -2.0320 0.5752